Reaction thermochemistry, computed (gas phase, 298.15 K, ±0.8 kcal/mol)

reaction: type | reaction enthalpy (kcal/mol) | Gibbs energy of reaction (kcal/mol) | log10 K
CC(=O)Nc1ccc([N+](=O)[O-])c(OC(F)(F)F)c1 + water (O) ⇌ CC(=O)Nc1cccc(OC(F)(F)F)c1 + nitric acid (O[N+](=O)[O-]): reverse of the nitration of the aromatic ring with nitric acid | 23.5 | 22.0 | -16.2
CC(=O)Nc1cccc(OC(F)(F)F)c1[N+](=O)[O-] + water (O) ⇌ CC(=O)Nc1cccc(OC(F)(F)F)c1 + nitric acid (O[N+](=O)[O-]): reverse of the nitration of the aromatic ring with nitric acid | 23.5 | 21.6 | -15.9
CC(=O)Nc1ccc(Cl)c(OC(F)(F)F)c1 + hydrogen chloride (Cl) ⇌ CC(=O)Nc1cccc(OC(F)(F)F)c1 + chlorine (ClCl): reverse of the chlorination of the aromatic ring | 26.7 | 26.3 | -19.3
ethane (CC) + O=CNc1cccc(OC(F)(F)F)c1 ⇌ CC(=O)Nc1cccc(OC(F)(F)F)c1 + methane (C): reverse of the exchange of groups with methane | -8.8 | -8.7 | 6.4
CC(=O)Nc1cccc(OC(F)(F)F)c1Cl + hydrogen chloride (Cl) ⇌ CC(=O)Nc1cccc(OC(F)(F)F)c1 + chlorine (ClCl): reverse of the chlorination of the aromatic ring | 28.0 | 27.3 | -20.0
O=C(CCl)Nc1cccc(OC(F)(F)F)c1 + hydrogen chloride (Cl) ⇌ CC(=O)Nc1cccc(OC(F)(F)F)c1 + chlorine (ClCl): reverse of the chlorination of a saturated carbon | 26.9 | 25.5 | -18.7
acetic acid (CC(=O)O) + Nc1cccc(OC(F)(F)F)c1 ⇌ CC(=O)Nc1cccc(OC(F)(F)F)c1 + water (O): reverse of the hydrolysis of the C(=O)-N bond | -0.8 | 0.5 | -0.4
CC(=O)Nc1cc(S(C)(=O)=O)ccc1Cl + hydrogen chloride (Cl) ⇌ CC(=O)Nc1cccc(S(C)(=O)=O)c1 + chlorine (ClCl): reverse of the chlorination of the aromatic ring | 29.2 | 28.6 | -21.0
CC(=O)Nc1cccc(S(=O)(=O)CCl)c1 + hydrogen chloride (Cl) ⇌ CC(=O)Nc1cccc(S(C)(=O)=O)c1 + chlorine (ClCl): reverse of the chlorination of a saturated carbon | 23.3 | 22.6 | -16.6
CC(=O)Nc1cccc(S(C)(=O)=O)c1[N+](=O)[O-] + water (O) ⇌ CC(=O)Nc1cccc(S(C)(=O)=O)c1 + nitric acid (O[N+](=O)[O-]): reverse of the nitration of the aromatic ring with nitric acid | 22.9 | 20.7 | -15.2
CS(=O)(=O)c1cccc(NC(=O)CCl)c1 + hydrogen chloride (Cl) ⇌ CC(=O)Nc1cccc(S(C)(=O)=O)c1 + chlorine (ClCl): reverse of the chlorination of a saturated carbon | 26.6 | 25.4 | -18.6
ethane (CC) + CS(=O)(=O)c1cccc(NC=O)c1 ⇌ CC(=O)Nc1cccc(S(C)(=O)=O)c1 + methane (C): reverse of the exchange of groups with methane | -9.0 | -8.8 | 6.5
CC(=O)Nc1ccc([N+](=O)[O-])c(S(C)(=O)=O)c1 + water (O) ⇌ CC(=O)Nc1cccc(S(C)(=O)=O)c1 + nitric acid (O[N+](=O)[O-]): reverse of the nitration of the aromatic ring with nitric acid | 23.3 | 21.6 | -15.8
CC(=O)Nc1cccc(S(C)(=O)=O)c1Cl + hydrogen chloride (Cl) ⇌ CC(=O)Nc1cccc(S(C)(=O)=O)c1 + chlorine (ClCl): reverse of the chlorination of the aromatic ring | 25.9 | 24.9 | -18.2
acetic acid (CC(=O)O) + CS(=O)(=O)c1cccc(N)c1 ⇌ CC(=O)Nc1cccc(S(C)(=O)=O)c1 + water (O): reverse of the hydrolysis of the C(=O)-N bond | -0.8 | 0.6 | -0.4
CC(=O)Nc1cc(S)ccc1[N+](=O)[O-] + water (O) ⇌ CC(=O)Nc1cccc(S)c1 + nitric acid (O[N+](=O)[O-]): reverse of the nitration of the aromatic ring with nitric acid | 31.2 | 29.2 | -21.4
O=C(CCl)Nc1cccc(S)c1 + hydrogen chloride (Cl) ⇌ CC(=O)Nc1cccc(S)c1 + chlorine (ClCl): reverse of the chlorination of a saturated carbon | 27.0 | 25.7 | -18.9
ethane (CC) + O=CNc1cccc(S)c1 ⇌ CC(=O)Nc1cccc(S)c1 + methane (C): reverse of the exchange of groups with methane | -8.7 | -8.5 | 6.3
acetic acid (CC(=O)O) + Nc1cccc(S)c1 ⇌ CC(=O)Nc1cccc(S)c1 + water (O): reverse of the hydrolysis of the C(=O)-N bond | -1.4 | 0.1 | -0.1
CC(=O)Nc1cc(S)ccc1Cl + hydrogen chloride (Cl) ⇌ CC(=O)Nc1cccc(S)c1 + chlorine (ClCl): reverse of the chlorination of the aromatic ring | 30.0 | 29.5 | -21.6
CC(=O)Nc1cccc(S)c1Cl + hydrogen chloride (Cl) ⇌ CC(=O)Nc1cccc(S)c1 + chlorine (ClCl): reverse of the chlorination of the aromatic ring | 29.2 | 28.9 | -21.2
CC(=O)Nc1ccc([N+](=O)[O-])c(S)c1 + water (O) ⇌ CC(=O)Nc1cccc(S)c1 + nitric acid (O[N+](=O)[O-]): reverse of the nitration of the aromatic ring with nitric acid | 27.6 | 25.7 | -18.8
ethane (CC) + O=CNc1cccc([N+](=O)[O-])c1 ⇌ CC(=O)Nc1cccc([N+](=O)[O-])c1 + methane (C): reverse of the exchange of groups with methane | -9.0 | -8.9 | 6.5
CC(=O)Nc1cc([N+](=O)[O-])ccc1[N+](=O)[O-] + water (O) ⇌ CC(=O)Nc1cccc([N+](=O)[O-])c1 + nitric acid (O[N+](=O)[O-]): reverse of the nitration of the aromatic ring with nitric acid | 27.1 | 25.4 | -18.6
CC(=O)Nc1cccc(N)c1 + 2 water (O) ⇌ CC(=O)Nc1cccc([N+](=O)[O-])c1 + 3 hydrogen ([H][H]): reverse of the reduction of the nitro group with hydrogen | 110.0 | 106.8 | -78.3
CC(=O)Nc1cc(Cl)cc([N+](=O)[O-])c1 + hydrogen chloride (Cl) ⇌ CC(=O)Nc1cccc([N+](=O)[O-])c1 + chlorine (ClCl): reverse of the chlorination of the aromatic ring | 27.8 | 27.3 | -20.0
acetic acid (CC(=O)O) + Nc1cccc([N+](=O)[O-])c1 ⇌ CC(=O)Nc1cccc([N+](=O)[O-])c1 + water (O): reverse of the hydrolysis of the C(=O)-N bond | -0.7 | 0.6 | -0.4
CC(=O)Nc1cccc([N+](=O)[O-])c1[N+](=O)[O-] + water (O) ⇌ CC(=O)Nc1cccc([N+](=O)[O-])c1 + nitric acid (O[N+](=O)[O-]): reverse of the nitration of the aromatic ring with nitric acid | 19.7 | 17.8 | -13.0
O=C(CCl)Nc1cccc([N+](=O)[O-])c1 + hydrogen chloride (Cl) ⇌ CC(=O)Nc1cccc([N+](=O)[O-])c1 + chlorine (ClCl): reverse of the chlorination of a saturated carbon | 26.5 | 25.3 | -18.6
CC(=O)Nc1cccc([N+](=O)[O-])c1Cl + hydrogen chloride (Cl) ⇌ CC(=O)Nc1cccc([N+](=O)[O-])c1 + chlorine (ClCl): reverse of the chlorination of the aromatic ring | 22.8 | 22.2 | -16.3
CC(=O)Oc1cc(C(C)=O)ccc1[N+](=O)[O-] + water (O) ⇌ CC(=O)Oc1cccc(C(C)=O)c1 + nitric acid (O[N+](=O)[O-]): reverse of the nitration of the aromatic ring with nitric acid | 25.6 | 23.6 | -17.3
CC(=O)Oc1cccc(C(C)=NO)c1 + water (O) ⇌ CC(=O)Oc1cccc(C(C)=O)c1 + hydroxylamine (NO): reverse of the oxime formation | 10.1 | 8.8 | -6.4
CC(=O)Oc1cccc(C(C)(O)C#N)c1 ⇌ CC(=O)Oc1cccc(C(C)=O)c1 + hydrogen cyanide (C#N): reverse of the addition of hydrogen cyanide to the carbonyl group | 8.1 | -3.4 | 2.5
CC(=O)Oc1cccc(C(C)O)c1 ⇌ CC(=O)Oc1cccc(C(C)=O)c1 + hydrogen ([H][H]): reverse of the hydrogenation of the C=O bond | 12.6 | 3.9 | -2.9
CC(=O)Oc1cccc(C)c1 + acetaldehyde (CC=O) ⇌ CC(=O)Oc1cccc(C(C)=O)c1 + methane (C): reverse of the exchange of groups with methane | -10.0 | -6.9 | 5.1
ethane (CC) + CC(=O)Oc1cccc(C=O)c1 ⇌ CC(=O)Oc1cccc(C(C)=O)c1 + methane (C): reverse of the exchange of groups with methane | -8.8 | -8.0 | 5.9
COC(C)(O)c1cccc(OC(C)=O)c1 ⇌ CC(=O)Oc1cccc(C(C)=O)c1 + methanol (CO): reverse of the addition of methanol to the carbonyl group | 7.4 | -5.8 | 4.2
CC(=O)Oc1cc(C(C)=O)ccc1Cl + hydrogen chloride (Cl) ⇌ CC(=O)Oc1cccc(C(C)=O)c1 + chlorine (ClCl): reverse of the chlorination of the aromatic ring | 28.2 | 27.5 | -20.2
CC(=O)Oc1cccc(C)c1[N+](=O)[O-] + water (O) ⇌ CC(=O)Oc1cccc(C)c1 + nitric acid (O[N+](=O)[O-]): reverse of the nitration of the aromatic ring with nitric acid | 26.1 | 23.7 | -17.3
Cc1cccc(OC(=O)CCl)c1 + hydrogen chloride (Cl) ⇌ CC(=O)Oc1cccc(C)c1 + chlorine (ClCl): reverse of the chlorination of a saturated carbon | 22.8 | 21.9 | -16.1
CC(=O)Oc1cccc(CCl)c1 + hydrogen chloride (Cl) ⇌ CC(=O)Oc1cccc(C)c1 + chlorine (ClCl): reverse of the chlorination of a saturated carbon | 27.0 | 26.0 | -19.0
acetic acid (CC(=O)O) + Cc1cccc(O)c1 ⇌ CC(=O)Oc1cccc(C)c1 + water (O): reverse of the hydrolysis of the C(=O)-O bond | 2.1 | 3.2 | -2.3
CC(=O)Oc1cc(C)cc(Cl)c1 + hydrogen chloride (Cl) ⇌ CC(=O)Oc1cccc(C)c1 + chlorine (ClCl): reverse of the chlorination of the aromatic ring | 29.2 | 28.6 | -20.9
CC(=O)Oc1cc(C)cc([N+](=O)[O-])c1 + water (O) ⇌ CC(=O)Oc1cccc(C)c1 + nitric acid (O[N+](=O)[O-]): reverse of the nitration of the aromatic ring with nitric acid | 29.9 | 28.5 | -20.9
ethane (CC) + Cc1cccc(OC=O)c1 ⇌ CC(=O)Oc1cccc(C)c1 + methane (C): reverse of the exchange of groups with methane | -10.1 | -10.0 | 7.3
CC(=O)Oc1ccc(Cl)c(C)c1 + hydrogen chloride (Cl) ⇌ CC(=O)Oc1cccc(C)c1 + chlorine (ClCl): reverse of the chlorination of the aromatic ring | 29.7 | 28.6 | -21.0
acetic acid (CC(=O)O) + CN(C)c1cccc(O)c1 ⇌ CC(=O)Oc1cccc(N(C)C)c1 + water (O): reverse of the hydrolysis of the C(=O)-O bond | 2.3 | 3.5 | -2.6
ethane (CC) + CN(C)c1cccc(OC=O)c1 ⇌ CC(=O)Oc1cccc(N(C)C)c1 + methane (C): reverse of the exchange of groups with methane | -10.0 | -9.8 | 7.2
CC(=O)Oc1ccc([N+](=O)[O-])c(N(C)C)c1 + water (O) ⇌ CC(=O)Oc1cccc(N(C)C)c1 + nitric acid (O[N+](=O)[O-]): reverse of the nitration of the aromatic ring with nitric acid | 25.3 | 23.3 | -17.1
CC(=O)Oc1cccc(N(C)C)c1Cl + hydrogen chloride (Cl) ⇌ CC(=O)Oc1cccc(N(C)C)c1 + chlorine (ClCl): reverse of the chlorination of the aromatic ring | 26.5 | 25.2 | -18.5
CN(C)c1cccc(OC(=O)CCl)c1 + hydrogen chloride (Cl) ⇌ CC(=O)Oc1cccc(N(C)C)c1 + chlorine (ClCl): reverse of the chlorination of a saturated carbon | 22.8 | 21.7 | -15.9
CC(=O)Oc1cc(N(C)C)ccc1Cl + hydrogen chloride (Cl) ⇌ CC(=O)Oc1cccc(N(C)C)c1 + chlorine (ClCl): reverse of the chlorination of the aromatic ring | 28.5 | 27.8 | -20.4
CC(=O)Oc1cc(N(C)C)ccc1[N+](=O)[O-] + water (O) ⇌ CC(=O)Oc1cccc(N(C)C)c1 + nitric acid (O[N+](=O)[O-]): reverse of the nitration of the aromatic ring with nitric acid | 29.4 | 27.6 | -20.2
CC(=O)Oc1cccc(N(C)CCl)c1 + hydrogen chloride (Cl) ⇌ CC(=O)Oc1cccc(N(C)C)c1 + chlorine (ClCl): reverse of the chlorination of a saturated carbon | 33.1 | 32.3 | -23.7
COC(C)(O)c1cccc(C(=O)O)c1 ⇌ CC(=O)c1cccc(C(=O)O)c1 + methanol (CO): reverse of the addition of methanol to the carbonyl group | 7.3 | -6.0 | 4.4
ethane (CC) + O=Cc1cccc(C(=O)O)c1 ⇌ CC(=O)c1cccc(C(=O)O)c1 + methane (C): reverse of the exchange of groups with methane | -9.1 | -8.3 | 6.1
CC(=O)c1cc(C(=O)O)ccc1Cl + hydrogen chloride (Cl) ⇌ CC(=O)c1cccc(C(=O)O)c1 + chlorine (ClCl): reverse of the chlorination of the aromatic ring | 24.1 | 23.5 | -17.3
CC(=O)c1ccc(Cl)c(C(=O)O)c1 + hydrogen chloride (Cl) ⇌ CC(=O)c1cccc(C(=O)O)c1 + chlorine (ClCl): reverse of the chlorination of the aromatic ring | 23.6 | 23.0 | -16.9
COC(=O)c1cccc(C(C)=O)c1 + water (O) ⇌ CC(=O)c1cccc(C(=O)O)c1 + methanol (CO): reverse of the esterification with methanol | 5.1 | 3.8 | -2.8
CC(=O)c1ccc([N+](=O)[O-])c(C(=O)O)c1 + water (O) ⇌ CC(=O)c1cccc(C(=O)O)c1 + nitric acid (O[N+](=O)[O-]): reverse of the nitration of the aromatic ring with nitric acid | 21.4 | 19.9 | -14.6
CC(=NO)c1cccc(C(=O)O)c1 + water (O) ⇌ CC(=O)c1cccc(C(=O)O)c1 + hydroxylamine (NO): reverse of the oxime formation | 10.2 | 8.7 | -6.4
CC(O)c1cccc(C(=O)O)c1 ⇌ CC(=O)c1cccc(C(=O)O)c1 + hydrogen ([H][H]): reverse of the hydrogenation of the C=O bond | 12.4 | 3.6 | -2.6